Computed positions (pm), molecules relaxed and distorted. Atoms in the order of the SMILES, hydrogens last

CO[C@H](O)/C=C/C(=O)C(N)=O

1456 zJ higher:
20
positions
C -44.6 -347.2 -96.0
O -13.7 -209.3 -19.1
C 84.3 -144.0 -82.4
O 220.8 -214.1 -22.2
C 95.0 5.3 -50.9
C -4.4 65.8 -0.1
C 5.3 214.7 54.8
O 81.2 273.0 -20.9
C -104.3 286.7 123.6
N -108.4 389.4 129.6
O -205.5 198.3 174.5
H -127.1 -376.9 -24.7
H 44.5 -397.3 -58.3
H -46.8 -332.2 -185.5
H 99.8 -147.9 -197.8
H 206.9 -175.5 62.6
H 180.4 43.6 -104.6
H -88.2 6.7 39.7
H -22.8 450.8 102.4
H -181.5 438.0 190.8

Relaxed:
20
positions
C -39.2 -341.2 -77.0
O -22.8 -207.2 -33.2
C 87.8 -145.4 -90.3
O 209.4 -201.4 -46.1
C 83.5 1.1 -59.9
C -12.2 61.0 11.4
C -4.0 206.0 37.2
O 84.4 278.7 -3.6
C -117.5 265.5 122.0
N -104.5 398.1 139.9
O -207.1 196.2 166.0
H -126.8 -380.1 -26.1
H 47.8 -401.6 -51.9
H -55.6 -344.3 -184.9
H 88.7 -161.4 -198.6
H 216.5 -183.2 48.0
H 166.6 59.3 -97.8
H -96.7 7.2 51.3
H -25.6 445.1 99.6
H -172.8 447.6 194.0

N#C[C@H]1CCC[C@H](C(=O)OO)C1

Relaxed:
23
positions
N 118.4 -243.5 219.1
C 145.9 -155.5 149.2
C 176.1 -44.3 58.2
C 177.5 -93.7 -87.1
C 38.5 -136.8 -132.1
C -62.6 -24.0 -114.6
C -65.4 24.4 30.9
C -160.8 139.9 41.7
O -141.0 253.2 4.6
O -277.4 101.6 96.2
O -369.9 211.7 99.8
C 73.6 68.4 76.5
H 274.9 -7.0 85.1
H 212.4 -11.1 -149.4
H 248.6 -175.4 -97.7
H 41.5 -167.8 -236.5
H 6.7 -223.7 -74.0
H -162.2 -57.0 -144.3
H -35.5 60.4 -178.6
H -102.0 -56.2 95.0
H -314.0 282.3 61.0
H 71.3 100.6 180.6
H 105.1 153.6 16.2

108 zJ higher:
23
positions
N 118.4 -243.5 219.1
C 145.9 -155.5 149.2
C 176.1 -44.3 58.2
C 177.5 -93.7 -87.1
C 38.5 -136.8 -132.1
C -62.6 -24.0 -114.6
C -65.4 24.4 30.9
C -160.8 139.9 41.7
O -141.0 253.2 4.6
O -277.4 101.6 96.2
O -381.1 197.6 107.5
C 73.6 68.4 76.5
H 274.9 -7.0 85.1
H 212.4 -11.1 -149.4
H 248.6 -175.4 -97.7
H 41.5 -167.8 -236.5
H 6.7 -223.7 -74.0
H -162.2 -57.0 -144.3
H -35.5 60.4 -178.6
H -102.0 -56.2 95.0
H -314.0 282.3 61.0
H 71.3 100.6 180.6
H 105.1 153.6 16.2